Calculated geometry and vibrations (gas phase, Å, at the energy minimum)

C=CN1CC[C@H](C2CC2)CC1=O, C10H15NO:

27
C=CN1CC[C@H](C2CC2)CC1=O C10H15NO
C -2.1828 3.4292 -1.0111
C -2.3967 2.1108 -0.9759
N -1.4206 1.1404 -0.7356
C -0.0512 1.5962 -0.5296
C 0.9616 0.4702 -0.5492
C 0.5011 -0.6783 0.3303
C 1.5359 -1.7636 0.4461
C 1.5175 -2.6798 1.6343
C 2.6103 -1.6538 1.4884
C -0.7961 -1.2111 -0.2584
C -1.8440 -0.1670 -0.5731
O -3.0125 -0.4815 -0.6986
H -3.0161 4.0830 -1.2122
H -1.2192 3.8840 -0.8438
H -3.3761 1.6863 -1.1286
H 0.1765 2.3176 -1.3149
H 0.0008 2.1300 0.4249
H 1.0956 0.1041 -1.5707
H 1.9230 0.8604 -0.2130
H 0.3031 -0.2886 1.3364
H 1.8277 -2.2095 -0.4977
H 1.7727 -3.7176 1.4879
H 0.7616 -2.4990 2.3851
H 2.5777 -0.7957 2.1446
H 3.6020 -2.0006 1.2434
H -1.2734 -1.9422 0.3912
H -0.5786 -1.7239 -1.2004

Harmonic vibrations (cm^-1): 57, 67, 110, 138, 146, 176, 248, 266, 288, 358, 389, 437, 473, 492, 581, 604, 658, 713, 724, 782, 833, 838, 860, 896, 922, 938, 961, 992, 1006, 1027, 1048, 1056, 1077, 1092, 1126, 1137, 1156, 1176, 1201, 1203, 1226, 1268, 1281, 1297, 1306, 1320, 1338, 1366, 1371, 1395, 1444, 1448, 1463, 1472, 1474, 1496, 1520, 1532, 1683, 1737, 2999, 3010, 3031, 3036, 3074, 3091, 3114, 3140, 3142, 3147, 3177, 3228, 3233, 3240, 3268
Zero-point energy: 620 kJ/mol
Entropy at 298.15 K (vibrations below 60 cm^-1 counted as 60): 441.7 J/(mol K)
Rotational constants (GHz): 2.068, 0.524, 0.440

CCOc1cnccc1NC(=O)c1cccc(S(C)(=O)=O)c1, C15H16N2O4S:

38
CCOc1cnccc1NC(=O)c1cccc(S(C)(=O)=O)c1 C15H16N2O4S
C -1.0471 1.7507 3.3702
C -0.7697 0.3087 3.7094
O -0.5647 -0.3803 2.4770
C -0.2912 -1.7125 2.5343
C -0.2048 -2.4760 3.6859
N 0.0729 -3.7880 3.6729
C 0.2688 -4.3576 2.4887
C 0.2050 -3.6851 1.2689
C -0.0798 -2.3290 1.2886
N -0.1665 -1.4903 0.1800
C -0.0170 -1.8202 -1.1366
O 0.1622 -2.9521 -1.5435
C -0.1016 -0.6540 -2.0759
C -0.4481 -0.9158 -3.4012
C -0.5606 0.1199 -4.3204
C -0.3097 1.4310 -3.9301
C 0.0624 1.6801 -2.6138
S 0.4131 3.3328 -2.0988
C 2.1163 3.5421 -2.5181
O 0.3073 3.3744 -0.6692
O -0.3520 4.2243 -2.9181
C 0.1661 0.6551 -1.6819
H -0.2099 2.1854 2.8280
H -1.2051 2.3223 4.2830
H -1.9385 1.8322 2.7519
H -1.6101 -0.1455 4.2387
H 0.1250 0.2087 4.3281
H -0.3612 -2.0308 4.6581
H 0.4916 -5.4161 2.5000
H 0.3710 -4.1963 0.3363
H -0.4086 -0.5400 0.4074
H -0.6329 -1.9408 -3.6888
H -0.8502 -0.0922 -5.3392
H -0.4131 2.2546 -4.6223
H 2.2329 3.4317 -3.5925
H 2.7091 2.8099 -1.9773
H 2.3772 4.5517 -2.2075
H 0.4613 0.9069 -0.6721

Harmonic vibrations (cm^-1): 16, 26, 32, 45, 58, 75, 100, 104, 114, 154, 176, 195, 214, 226, 256, 260, 269, 297, 308, 313, 323, 353, 399, 423, 454, 465, 489, 508, 538, 551, 592, 604, 630, 636, 671, 696, 744, 761, 765, 795, 817, 833, 834, 860, 868, 915, 925, 934, 948, 965, 975, 978, 986, 1013, 1016, 1069, 1093, 1100, 1119, 1143, 1150, 1184, 1188, 1190, 1203, 1240, 1265, 1287, 1310, 1321, 1336, 1344, 1353, 1362, 1380, 1406, 1435, 1449, 1454, 1460, 1462, 1495, 1505, 1508, 1523, 1537, 1568, 1624, 1636, 1644, 1650, 1747, 3026, 3054, 3059, 3073, 3136, 3140, 3165, 3176, 3181, 3191, 3196, 3196, 3208, 3216, 3256, 3615
Zero-point energy: 778 kJ/mol
Entropy at 298.15 K (vibrations below 60 cm^-1 counted as 60): 625.0 J/(mol K)
Rotational constants (GHz): 0.412, 0.147, 0.114

O=C(CCl)N(B(OCCO)OC(F)F)[C@H]1CNC[C@H]1F, C9H15BClF3N2O4:

35
O=C(CCl)N(B(OCCO)OC(F)F)[C@H]1CNC[C@H]1F C9H15BClF3N2O4
O 2.7164 -1.0087 1.1238
C 1.5259 -1.1972 1.0758
C 0.8992 -2.4047 1.7641
Cl 2.0672 -3.2049 2.8202
N 0.6730 -0.3008 0.4178
B -0.7072 -0.5313 0.0635
O -1.3624 0.4825 -0.5596
C -2.5634 0.3658 -1.3142
C -3.5995 1.3085 -0.7486
O -3.9170 0.9933 0.5980
O -1.2637 -1.7628 0.3415
C -2.5513 -2.0202 0.6979
F -2.5263 -2.7643 1.8188
F -3.1265 -2.7763 -0.2585
C 1.3028 0.9114 -0.1430
C 2.3650 1.6400 0.7232
N 3.6536 1.5091 0.0493
C 3.3004 1.4869 -1.3666
C 2.0228 0.6655 -1.4899
F 2.3281 -0.6792 -1.6456
H 0.5696 -3.1258 1.0243
H 0.0450 -2.1223 2.3681
H -2.9318 -0.6579 -1.3208
H -2.3356 0.6497 -2.3424
H -4.5177 1.2125 -1.3257
H -3.2473 2.3377 -0.8322
H -3.2822 1.4375 1.1622
H -3.1568 -1.1334 0.8695
H 0.4827 1.5951 -0.3303
H 2.1014 2.6994 0.7485
H 2.4170 1.2778 1.7440
H 4.0160 0.5944 0.2907
H 4.0987 1.0744 -1.9787
H 3.0986 2.5085 -1.7000
H 1.4051 0.9400 -2.3451

Harmonic vibrations (cm^-1): 11, 21, 40, 47, 62, 74, 81, 86, 110, 129, 133, 144, 167, 182, 224, 236, 267, 271, 299, 309, 313, 340, 404, 413, 434, 472, 529, 538, 578, 590, 624, 678, 688, 728, 770, 827, 839, 842, 874, 880, 896, 898, 951, 953, 974, 999, 1028, 1057, 1076, 1078, 1110, 1122, 1129, 1136, 1142, 1169, 1213, 1218, 1222, 1242, 1252, 1265, 1299, 1330, 1331, 1344, 1349, 1376, 1379, 1381, 1395, 1398, 1426, 1435, 1440, 1447, 1455, 1470, 1481, 1493, 1502, 1503, 1539, 1771, 3033, 3040, 3050, 3062, 3077, 3112, 3119, 3130, 3130, 3141, 3142, 3154, 3181, 3527, 3856
Zero-point energy: 710 kJ/mol
Entropy at 298.15 K (vibrations below 60 cm^-1 counted as 60): 629.1 J/(mol K)
Rotational constants (GHz): 0.350, 0.234, 0.160

CC(=O)Nc1ccc(Br)nc1, C7H7BrN2O:

18
CC(=O)Nc1ccc(Br)nc1 C7H7BrN2O
C -0.5880 -0.5647 -3.2316
C -0.4276 -0.8517 -1.7589
O -0.6337 -1.9469 -1.2778
N -0.0557 0.2424 -1.0171
C 0.1339 0.3207 0.3682
C 0.0137 -0.7591 1.2447
C 0.2437 -0.5360 2.5937
C 0.5822 0.7464 3.0066
Br 0.9153 1.0601 4.8433
N 0.6956 1.7805 2.1970
C 0.4730 1.5636 0.9022
H -0.4674 -1.4932 -3.7786
H 0.1303 0.1702 -3.5904
H -1.5924 -0.1832 -3.4126
H 0.0899 1.0981 -1.5237
H -0.2492 -1.7347 0.8733
H 0.1651 -1.3393 3.3093
H 0.5713 2.4266 0.2524

Harmonic vibrations (cm^-1): 20, 38, 59, 128, 135, 238, 256, 341, 368, 406, 419, 516, 524, 574, 616, 639, 722, 741, 854, 859, 918, 968, 1001, 1015, 1038, 1058, 1124, 1149, 1244, 1261, 1314, 1320, 1389, 1407, 1477, 1497, 1498, 1552, 1622, 1634, 1768, 3054, 3128, 3149, 3172, 3223, 3256, 3632
Zero-point energy: 349 kJ/mol
Entropy at 298.15 K (vibrations below 60 cm^-1 counted as 60): 437.7 J/(mol K)
Rotational constants (GHz): 3.689, 0.282, 0.262

O=C(N[C@]12CCC[C@H](B(O)O)CC[C@H]1c1cc[nH]c12)c1cc[nH]c1, C17H22BN3O3:

46
O=C(N[C@]12CCC[C@H](B(O)O)CC[C@H]1c1cc[nH]c12)c1cc[nH]c1 C17H22BN3O3
O -2.6224 0.3540 1.6909
C -1.6574 1.0776 1.4569
N -0.7908 0.8167 0.4479
C -0.9327 -0.3648 -0.3867
C -0.4215 -1.6132 0.3395
C 1.0384 -1.6445 0.8204
C 2.0217 -2.3722 -0.1127
C 2.8387 -1.4689 -1.0676
B 4.0221 -0.8092 -0.2550
O 5.1817 -1.4704 0.0545
O 3.8953 0.4646 0.2155
C 1.9858 -0.4139 -1.7731
C 0.6902 -0.9194 -2.4286
C -0.4888 -0.1217 -1.9130
C -1.9294 -0.4710 -2.2817
C -3.0939 -0.6572 -3.0814
C -4.1203 -0.8486 -2.1697
N -3.6323 -0.7912 -0.8773
C -2.3008 -0.5538 -0.9853
C -1.3772 2.2873 2.2507
C -0.3253 3.2453 2.1332
C -0.5149 4.1784 3.1182
N -1.6364 3.8215 3.8229
C -2.1663 2.6788 3.3077
H 0.0115 1.4078 0.3274
H -0.6224 -2.4807 -0.2926
H -1.0804 -1.7084 1.2049
H 1.3923 -0.6332 1.0378
H 1.0458 -2.1652 1.7785
H 2.7242 -2.9476 0.4964
H 1.4674 -3.1143 -0.6911
H 3.2759 -2.1315 -1.8253
H 5.2151 -2.3556 -0.3078
H 4.6674 0.7288 0.7218
H 1.7298 0.3522 -1.0368
H 2.6028 0.1033 -2.5101
H 0.7383 -0.8120 -3.5135
H 0.5304 -1.9808 -2.2354
H -0.2797 0.9437 -2.0553
H -3.2150 -0.6613 -4.1510
H -5.1671 -1.0215 -2.3474
H -4.1651 -0.7918 -0.0269
H 0.4788 3.2615 1.4170
H 0.0471 5.0585 3.3725
H -2.0108 4.3269 4.6028
H -3.0500 2.2171 3.7077

Harmonic vibrations (cm^-1): 18, 25, 26, 36, 43, 73, 79, 101, 111, 149, 166, 186, 194, 204, 233, 235, 248, 308, 320, 338, 348, 370, 398, 404, 449, 462, 494, 514, 519, 521, 524, 528, 597, 605, 624, 631, 644, 649, 685, 699, 709, 721, 731, 760, 769, 798, 808, 841, 845, 852, 856, 864, 904, 924, 930, 952, 964, 968, 1006, 1011, 1023, 1030, 1041, 1044, 1057, 1073, 1092, 1101, 1110, 1115, 1133, 1141, 1153, 1158, 1188, 1201, 1219, 1226, 1236, 1255, 1257, 1273, 1288, 1300, 1319, 1337, 1341, 1348, 1362, 1372, 1381, 1390, 1395, 1414, 1425, 1429, 1448, 1465, 1474, 1486, 1490, 1497, 1504, 1518, 1523, 1530, 1540, 1611, 1613, 1700, 2988, 3012, 3019, 3030, 3035, 3037, 3047, 3057, 3068, 3076, 3083, 3092, 3240, 3244, 3264, 3276, 3284, 3652, 3675, 3690, 3843, 3889
Zero-point energy: 1006 kJ/mol
Entropy at 298.15 K (vibrations below 60 cm^-1 counted as 60): 645.2 J/(mol K)
Rotational constants (GHz): 0.259, 0.190, 0.124

C=CC[C@H](O)[C@@H](O)CC=C, C8H14O2:

24
C=CC[C@H](O)[C@@H](O)CC=C C8H14O2
C 3.5119 1.0887 -1.5291
C 2.5652 1.5817 -0.7323
C 1.6315 0.7373 0.0779
C 0.1755 1.0306 -0.2469
O -0.0410 2.4029 0.0323
C -0.7980 0.1887 0.5638
O -2.0824 0.7338 0.2803
C -0.7613 -1.2952 0.2068
C -1.7710 -2.0582 1.0062
C -2.9175 -2.5291 0.5142
H 4.1601 1.7376 -2.0997
H 3.6654 0.0215 -1.6278
H 2.4288 2.6526 -0.6534
H 1.8513 -0.3157 -0.1001
H 1.7780 0.9402 1.1427
H -0.0120 0.8326 -1.3100
H -0.9927 2.5394 0.0031
H -0.5684 0.3237 1.6281
H -2.7459 0.1339 0.6331
H -0.9682 -1.4012 -0.8598
H 0.2366 -1.6889 0.4031
H -1.5560 -2.1881 2.0619
H -3.1625 -2.4180 -0.5342
H -3.6273 -3.0506 1.1398

Harmonic vibrations (cm^-1): 56, 62, 81, 93, 108, 158, 217, 277, 324, 350, 376, 412, 430, 452, 456, 513, 531, 662, 695, 869, 887, 933, 940, 949, 952, 1002, 1018, 1028, 1034, 1068, 1106, 1125, 1144, 1168, 1228, 1263, 1267, 1293, 1307, 1317, 1328, 1333, 1370, 1380, 1434, 1448, 1457, 1464, 1477, 1484, 1690, 1694, 2986, 3000, 3029, 3044, 3091, 3102, 3139, 3141, 3149, 3179, 3233, 3237, 3799, 3809
Zero-point energy: 548 kJ/mol
Entropy at 298.15 K (vibrations below 60 cm^-1 counted as 60): 449.1 J/(mol K)
Rotational constants (GHz): 2.559, 0.620, 0.527